Bond strengths, computed (gas phase, 298.15 K, from a machine-learned potential, ±0.5 kcal/mol)

**CP(C)OC(=O)CC(=O)O**

| bond | radicals formed | bond dissociation enthalpy (kcal/mol) |
| --- | --- | --- |
| O-H | CP(C)OC(=O)CC([O])=O + hydrogen atom ([H]) | 110.9 |
| C-O | CP(C)OC(=O)C[C]=O + hydroxyl radical ([OH]) | 109.5 |
| C-H | [CH2]P(C)OC(=O)CC(=O)O + hydrogen atom ([H]) | 100.6 |
| C-H | CP(C)OC(=O)[CH]C(=O)O + hydrogen atom ([H]) | 92.8 |
| O-P | C[P]C + [O]C(=O)CC(=O)O | 91.1 |
| C-C | [CH2]C(=O)OP(C)C + O=[C]O | 86.7 |
| C-C | CP(C)O[C]=O + [CH2]C(=O)O | 86.5 |
| C-P | methyl radical ([CH3]) + C[P]OC(=O)CC(=O)O | 75.3 |
| C-O | CP(C)[O] + O=[C]CC(=O)O | 69.4 |

**CS(=O)OC(=O)CC(=O)O**

| bond | radicals formed | bond dissociation enthalpy (kcal/mol) |
| --- | --- | --- |
| O-H | CS(=O)OC(=O)CC([O])=O + hydrogen atom ([H]) | 111.5 |
| C-O | CS(=O)OC(=O)C[C]=O + hydroxyl radical ([OH]) | 109.6 |
| C-H | [CH2]S(=O)OC(=O)CC(=O)O + hydrogen atom ([H]) | 103.7 |
| C-H | CS(=O)OC(=O)[CH]C(=O)O + hydrogen atom ([H]) | 94.4 |
| C-C | [CH2]C(=O)OS(C)=O + O=[C]O | 86.4 |
| C-C | CS(=O)O[C]=O + [CH2]C(=O)O | 85.8 |
| C-O | CS([O])=O + O=[C]CC(=O)O | 66.2 |
| O-S | C[S]=O + [O]C(=O)CC(=O)O | 60.0 |
| C-S | methyl radical ([CH3]) + O=[S]OC(=O)CC(=O)O | 57.2 |